**Heats of reaction (calculated, gas phase, 298.15 K, ±0.6 kcal/mol)**

reaction	type	heat of reaction (kcal/mol)	Gibbs energy of reaction (kcal/mol)
NC1CN(N)CCO1 + chlorine, ClCl = NC1OCCN(N)C1Cl + hydrogen chloride, Cl	chlorination of a saturated carbon	-32.8	-32.0
NC1CN(N)CCO1 + chlorine, ClCl = NC1CN(N)C(Cl)CO1 + hydrogen chloride, Cl	chlorination of a saturated carbon	-30.6	-30.2
NCC1CN(F)CCO1 + methane, C = CC1CN(F)CCO1 + methylamine, CN	exchange of groups with methane	4.5	2.4
NCC1CN(F)CCO1 + chlorine, ClCl = NCC1(Cl)CN(F)CCO1 + hydrogen chloride, Cl	chlorination of a saturated carbon	-33.4	-32.5
NCC1CN(F)CCO1 + chlorine, ClCl = NCC1CN(F)CC(Cl)O1 + hydrogen chloride, Cl	chlorination of a saturated carbon	-30.3	-29.7
NCC1CN(N)CCO1 + chlorine, ClCl = NCC1CN(N)CC(Cl)O1 + hydrogen chloride, Cl	chlorination of a saturated carbon	-30.7	-30.3
NCC1CN(N)CCO1 + methane, C = CC1CN(N)CCO1 + methylamine, CN	exchange of groups with methane	4.8	2.8
NCC1CN(N)CCO1 + chlorine, ClCl = NCC1OCCN(N)C1Cl + hydrogen chloride, Cl	chlorination of a saturated carbon	-34.3	-33.6
NCC1CN(S)CCO1 + methane, C = CC1CN(S)CCO1 + methylamine, CN	exchange of groups with methane	4.6	2.7
NCC1CN(S)CCO1 + chlorine, ClCl = NCC1CN(S)C(Cl)CO1 + hydrogen chloride, Cl	chlorination of a saturated carbon	-33.5	-32.8
NCC1CN(S)CCO1 + chlorine, ClCl = NCC1OCCN(S)C1Cl + hydrogen chloride, Cl	chlorination of a saturated carbon	-33.1	-32.3
NCC1CNCCO1 + chlorine, ClCl = NCC1(Cl)CNCCO1 + hydrogen chloride, Cl	chlorination of a saturated carbon	-36.1	-35.2
NCC1CNCCO1 + chlorine, ClCl = NCC1CNCC(Cl)O1 + hydrogen chloride, Cl	chlorination of a saturated carbon	-34.7	-34.2
NCC1CNCCO1 + methane, C = CC1CNCCO1 + methylamine, CN	exchange of groups with methane	4.2	2.2
NCN1CCOC(N)C1 + chlorine, ClCl = NCN1CC(N)OCC1Cl + hydrogen chloride, Cl	chlorination of a saturated carbon	-30.5	-30.6
NCN1CCOC(N)C1 + chlorine, ClCl = NC1CN(C(N)Cl)CCO1 + hydrogen chloride, Cl	chlorination of a saturated carbon	-36.9	-36.6
NCN1CCOC(O)C1 + chlorine, ClCl = NCN1CC(O)OCC1Cl + hydrogen chloride, Cl	chlorination of a saturated carbon	-33.4	-33.3
NCN1CCOC(O)C1 + chlorine, ClCl = NC(Cl)N1CCOC(O)C1 + hydrogen chloride, Cl	chlorination of a saturated carbon	-36.1	-35.7
NCN1CCOC(O)C1 = NCN1CCOC(=O)C1 + hydrogen, [H][H]	loss of hydrogen from the alcohol	9.1	-0.4
NCN1CCOC(O)C1 = NCN1C=COCC1 + water, O	loss of water	12.6	0.5
NCN1CCOC(S)C1 + chlorine, ClCl = NCN1CC(S)OC(Cl)C1 + hydrogen chloride, Cl	chlorination of a saturated carbon	-29.4	-29.2
NCN1CCOC(S)C1 + chlorine, ClCl = NCN1CCOC(S)C1Cl + hydrogen chloride, Cl	chlorination of a saturated carbon	-33.6	-33.4